# Computed electron affinities of radicals (isolated molecules, 298.15 K, from a machine-learned potential, ±0.5 kcal/mol)

radical	anion	electron affinity (kcal/mol)
CN(C)N1CC[C](C=O)CC1	CN(C)N1CC[C-](C=O)CC1	39.5